**Conformers (calculated, isolated molecules, atoms numbered as in the SMILES, hydrogens last, from a machine-learned potential, ±0.4 kJ/mol)**

**Nc1ccc([C@H]2CC[C@H](C3CC3)C2=O)cc1**

conformer: shape, ΔE (kJ/mol)
- 1: H17-N1-C2-C3 -156°; C4-C5-C6-C7 -75°; C8-C9-C10-C11 85°, 0.00
- 2: H17-N1-C2-C3 -26°; C4-C5-C6-C7 -178°; C8-C9-C10-C11 87°, 0.56
- 3: H17-N1-C2-C3 -27°; C4-C5-C6-C7 110°; C8-C9-C10-C11 -160°, 1.25
- 4: H17-N1-C2-C3 -155°; C4-C5-C6-C7 -2°; C8-C9-C10-C11 -85°, 1.48
- 5: H17-N1-C2-C3 27°; C4-C5-C6-C7 -71°; C8-C9-C10-C11 -42°, 1.61

**Nc1ccc([C@H]2CC[C@@H](C3CC3)C2=O)cc1**

- 1: H17-N1-C2-C3 27°; C4-C5-C6-C7 -178°; C8-C9-C10-C11 83°, 0.00
- 2: H17-N1-C2-C3 -27°; C4-C5-C6-C7 -178°; C8-C9-C10-C11 155°, 0.17
- 3: H17-N1-C2-C3 26°; C4-C5-C6-C7 -174°; C8-C9-C10-C11 -28°, 0.84
- 4: H17-N1-C2-C3 -155°; C4-C5-C6-C7 -176°; C8-C9-C10-C11 162°, 1.32
- 5: H17-N1-C2-C3 27°; C4-C5-C6-C7 101°; C8-C9-C10-C11 -96°, 1.95

**Nc1ccc([C@H]2CC[C@@H](CO)C2=O)cc1**

- 1: H16-N1-C2-C3 -156°; C4-C5-C6-C7 -8°; C8-C9-C10-O11 -176°; C9-C10-O11-H28 -52°; hydrogen bond O11-H···O13 2.08 Å, 0.00
- 2: H16-N1-C2-C3 28°; C4-C5-C6-C7 73°; C8-C9-C10-O11 -177°; C9-C10-O11-H28 -51°; hydrogen bond O11-H···O13 2.07 Å, 2.65
- 3: H16-N1-C2-C3 28°; C4-C5-C6-C7 170°; C8-C9-C10-O11 61°; C9-C10-O11-H28 73°, 3.03
- 4: H16-N1-C2-C3 -26°; C4-C5-C6-C7 -179°; C8-C9-C10-O11 -179°; C9-C10-O11-H28 -47°; hydrogen bond O11-H···O13 2.06 Å, 4.08
- 5: H16-N1-C2-C3 28°; C4-C5-C6-C7 -63°; C8-C9-C10-O11 54°; C9-C10-O11-H28 172°, 6.93

**Nc1ccc([C@H]2CC[C@H](OC(F)(F)F)C2=O)cc1**

- 1: H19-N1-C2-C3 -27°; C4-C5-C6-C7 -73°; C8-C9-O10-C11 92°; C9-O10-C11-F12 -58°, 0.00
- 2: H19-N1-C2-C3 28°; C4-C5-C6-C7 -67°; C8-C9-O10-C11 93°; C9-O10-C11-F12 -59°, 0.70
- 3: H19-N1-C2-C3 28°; C4-C5-C6-C7 -169°; C8-C9-O10-C11 131°; C9-O10-C11-F12 -62°, 1.29
- 4: H19-N1-C2-C3 -27°; C4-C5-C6-C7 179°; C8-C9-O10-C11 101°; C9-O10-C11-F12 63°, 5.04
- 5: H19-N1-C2-C3 -156°; C4-C5-C6-C7 -179°; C8-C9-O10-C11 132°; C9-O10-C11-F12 179°, 6.29

**Nc1ccc([C@H]2CC[C@@H](S)C2=O)cc1**

- 1: H15-N1-C2-C3 -26°; C4-C5-C6-C7 118°; C8-C9-S10-H25 164°, 0.00
- 2: H15-N1-C2-C3 27°; C4-C5-C6-C7 -1°; C8-C9-S10-H25 162°, 3.71
- 3: H15-N1-C2-C3 -26°; C4-C5-C6-C7 -92°; C8-C9-S10-H25 161°, 4.95
- 4: H15-N1-C2-C3 -156°; C4-C5-C6-C7 -62°; C8-C9-S10-H25 -43°, 8.57
- 5: H15-N1-C2-C3 -156°; C4-C5-C6-C7 -92°; C8-C9-S10-H25 54°, 9.26

**Nc1ccc([C@H]2CC[C@@H]([SiH3])C2=O)cc1**

- 1: H15-N1-C2-C3 27°; C4-C5-C6-C7 115°, 0.00
- 2: H15-N1-C2-C3 27°; C4-C5-C6-C7 -65°, 0.72
- 3: H15-N1-C2-C3 157°; C4-C5-C6-C7 6°, 1.49
- 4: H15-N1-C2-C3 156°; C4-C5-C6-C7 -1°, 2.01
- 5: H15-N1-C2-C3 -156°; C4-C5-C6-C7 178°, 2.13